**Reaction enthalpies from bond strengths, computed (isolated molecules, 298.15 K, bond dissociation enthalpies in kJ/mol, ±1.8 kJ/mol)**

OOCCS + C (methane) → CCCS + OO (hydrogen peroxide): ΔH -5.4 kJ/mol
  broken: C-O in OOCCS 291.8, C-H in C (methane) 438.0
  formed: C-C in CCCS 371.4, O-H in OO (hydrogen peroxide) 363.8